Reaction enthalpies from bond strengths (calculated, gas phase, 298.15 K, bond dissociation enthalpies in kcal/mol, machine-learned potential, ±0.5 kcal/mol)

C#CCC=CC(=O)CC(=O)O + ClCl -> C#CCCl + O=C(O)CC(=O)C=CCl: ΔH -15.0 kcal/mol
  broken: C-C in C#CCC=CC(=O)CC(=O)O 91.2, Cl-Cl in ClCl 57.8
  formed: C-Cl in C#CCCl 69.6, C-Cl in O=C(O)CC(=O)C=CCl 94.4

CC(=O)OC1CCN(S)C1 + Cl -> SN1CCC(Cl)C1 + CC(=O)O: ΔH -0.4 kcal/mol
  broken: C-O in CC(=O)OC1CCN(S)C1 88.2, Cl-H in Cl 103.0
  formed: C-Cl in SN1CCC(Cl)C1 82.3, O-H in CC(=O)O 109.3